Calculated heats of reaction (isolated molecules, 298.15 K, ±0.8 kcal/mol)

reaction: type; heat of reaction (kcal/mol)
NCc1cnccc1C(N)=O + ClCl -> NCc1c(C(N)=O)ccnc1Cl + Cl: chlorination of the aromatic ring; -30.3
NCc1cnccc1C(N)=O + O[N+](=O)[O-] -> NCc1c(C(N)=O)ccnc1[N+](=O)[O-] + O: nitration of the aromatic ring with nitric acid; -28.0